## Computed isomers (isolated molecules, 298.15 K)

### C12H23FO3 (±0.011 eV)

isomer                                        ΔH relative to the lowest isomer listed (eV)
CO[C@@H]1O[C@@H](OCC(C)C)CC[C@@H](C)[C@H]1F   0.049
CO[C@@H]1O[C@H](OCC(C)C)CC[C@H](C)[C@@H]1F    0.161
CO[C@@H]1O[C@@H](OCC(C)C)CC[C@H](C)[C@H]1F    0.000
CO[C@@H]1O[C@@H](OCC(C)C)CC[C@@H](C)[C@@H]1F  0.064

### C9H16O (±0.009 eV)

isomer                   ΔH relative to the lowest isomer listed (eV)
CCO[C@@]12CCC[C@@H]1CC2  0.000
CCO[C@@]12CCC[C@H]1CC2   0.956

### C9H11BrN2O (±0.02 eV)

isomer                        ΔH relative to the lowest isomer listed (eV)
CO/C(CBr)=N/Cc1ccncc1         1.721
CO/C(Cc1ccncc1)=N/CBr         1.583
O=C(NCBr)NCc1ccccc1           0.186
N[C@@H](Br)C(=O)NCc1ccccc1    0.311
CC(=O)Nc1ccc(Br)c(CN)c1       0.407
CC(=O)Nc1cccc(NCBr)c1         0.274
N[C@@H](C(=O)NCBr)c1ccccc1    0.399
NC(=O)[C@@H](Br)Cc1ccc(N)cc1  0.000

### C7H10O4S (±0.01 eV)

isomer                     ΔH relative to the lowest isomer listed (eV)
CS(=O)(=O)CC(=O)/C=C/CC=O  0.000
CS(=O)(=O)CC(=O)/C=C\CC=O  0.023

### C13H17NO (±0.03 eV)

isomer                         ΔH relative to the lowest isomer listed (eV)
CCN1C[C@@H](Cc2ccccc2)CC1=O    0.000
CN(Cc1ccccc1)C(=O)CC1CC1       1.307
CC(=O)N[C@@H](c1ccccc1)C1CCC1  0.814

### C8H7FN2O3 (±0.01 eV)

isomer                            ΔH relative to the lowest isomer listed (eV)
O=[N+]([O-])C/C(=N/O)c1ccc(F)cc1  0.049
O=[N+]([O-])C/C(=N\O)c1ccc(F)cc1  0.000

### C9H8F2O3 (±0.01 eV)

isomer                      ΔH relative to the lowest isomer listed (eV)
O=C(/C=C(\O)C(F)F)Cc1ccco1  0.000
O=C(/C=C(/O)C(F)F)Cc1ccco1  0.359

### C10H21NOSi (±0.02 eV)

isomer                                   ΔH relative to the lowest isomer listed (eV)
CO[C@@H]1CCN[C@H]1/C=C/[Si](C)(C)C       0.061
CCO[C@@H]1C[C@@H]2N[C@]2([Si](C)(C)C)C1  0.000
C[Si](C)(C)C1(/C=N/O)CCCCC1              0.091